Conformers, calculated (gas phase, atoms numbered as in the SMILES, hydrogens last, from a machine-learned potential, ±0.4 kJ/mol):

**C[C@H]1CC[C@H](O)N[C@]1(C)/C=C/c1cccnn1**

conformer: shape | energy above the lowest (kJ/mol)
1: C4-C5-O6-H27 -68°; N7-C8-C10-C11 124°; C10-C11-C12-C13 178°; C1 on C2 equatorial; O6 on C5 equatorial; C9 on C8 axial; C10 on C8 equatorial | 0.0
2: C4-C5-O6-H27 -68°; N7-C8-C10-C11 -18°; C10-C11-C12-C13 -14°; C1 on C2 equatorial; O6 on C5 equatorial; C9 on C8 axial; C10 on C8 equatorial | 1.5
3: C4-C5-O6-H27 -174°; N7-C8-C10-C11 8°; C10-C11-C12-C13 -178°; C1 on C2 equatorial; O6 on C5 equatorial; C9 on C8 axial; C10 on C8 equatorial | 1.7
4: C4-C5-O6-H27 -54°; N7-C8-C10-C11 -138°; C10-C11-C12-C13 -5°; C1 on C2 axial; O6 on C5 axial; C9 on C8 equatorial; C10 on C8 axial | 4.7
5: C4-C5-O6-H27 -172°; N7-C8-C10-C11 9°; C10-C11-C12-C13 -9°; C1 on C2 equatorial; O6 on C5 equatorial; C9 on C8 axial; C10 on C8 equatorial | 4.9

**C[C@H]1CC[C@H](O)N[C@]1(C)/C=C\c1cccnn1**

1: C4-C5-O6-H27 -167°; N7-C8-C10-C11 -66°; C10-C11-C12-C13 -159°; C1 on C2 equatorial; O6 on C5 equatorial; C9 on C8 axial; C10 on C8 equatorial; hydrogen bond N7-H···N17 2.07 Å | 0.0
2: C4-C5-O6-H27 -167°; N7-C8-C10-C11 -70°; C10-C11-C12-C13 -151°; C1 on C2 equatorial; O6 on C5 equatorial; C9 on C8 axial; C10 on C8 equatorial; hydrogen bond N7-H···N17 2.10 Å | 0.0
3: C4-C5-O6-H27 -174°; N7-C8-C10-C11 129°; C10-C11-C12-C13 -115°; C1 on C2 equatorial; O6 on C5 equatorial; C9 on C8 axial; C10 on C8 equatorial | 13.0

**C[C@H]1CC[C@H](O)N[C@@]1(C)/C=C/c1cccnn1**

1: C4-C5-O6-H27 -67°; N7-C8-C10-C11 -118°; C10-C11-C12-C13 180°; C1 on C2 equatorial; O6 on C5 equatorial; C9 on C8 equatorial; C10 on C8 axial | 0.0
2: C4-C5-O6-H27 -68°; N7-C8-C10-C11 -118°; C10-C11-C12-C13 -10°; C1 on C2 equatorial; O6 on C5 equatorial; C9 on C8 equatorial; C10 on C8 axial | 1.3
3: C4-C5-O6-H27 68°; N7-C8-C10-C11 5°; C10-C11-C12-C13 2°; C1 on C2 axial; O6 on C5 axial; C9 on C8 axial; C10 on C8 equatorial | 10.2
4: C4-C5-O6-H27 -67°; N7-C8-C10-C11 115°; C10-C11-C12-C13 178°; C1 on C2 equatorial; O6 on C5 equatorial; C9 on C8 equatorial; C10 on C8 axial | 11.0
5: C4-C5-O6-H27 178°; N7-C8-C10-C11 -131°; C10-C11-C12-C13 9°; C1 on C2 axial; O6 on C5 axial; C9 on C8 axial; C10 on C8 equatorial | 11.3

**C[C@H]1CC[C@H](O)N[C@H]1S(C)(=O)=O**

1: C4-C5-O6-H22 -64°; N7-C8-S9-C10 -148°; C1 on C2 equatorial; O6 on C5 equatorial; S9 on C8 axial | 0.0
2: C4-C5-O6-H22 174°; N7-C8-S9-C10 54°; C1 on C2 axial; O6 on C5 axial; S9 on C8 equatorial | 1.4
3: C4-C5-O6-H22 62°; N7-C8-S9-C10 52°; C1 on C2 axial; O6 on C5 axial; S9 on C8 equatorial | 5.0
4: C4-C5-O6-H22 -68°; N7-C8-S9-C10 85°; C1 on C2 equatorial; O6 on C5 equatorial; S9 on C8 axial | 8.2
5: C4-C5-O6-H22 173°; N7-C8-S9-C10 -170°; C1 on C2 axial; O6 on C5 axial; S9 on C8 equatorial | 8.5

**C[C@H]1CC[C@@H](O)N[C@H]1S(C)(=O)=O**

1: C4-C5-O6-H22 58°; N7-C8-S9-C10 -39°; C1 on C2 equatorial; O6 on C5 axial; S9 on C8 axial; hydrogen bond O6-H···O12 1.97 Å | 0.0
2: C4-C5-O6-H22 163°; N7-C8-S9-C10 95°; C1 on C2 equatorial; O6 on C5 axial; S9 on C8 axial; hydrogen bond O6-H···O12 2.30 Å | 3.7
3: C4-C5-O6-H22 176°; N7-C8-S9-C10 -68°; C1 on C2 axial; O6 on C5 equatorial; S9 on C8 equatorial | 6.6
4: C4-C5-O6-H22 160°; N7-C8-S9-C10 -137°; C1 on C2 equatorial; O6 on C5 axial; S9 on C8 axial; hydrogen bond O6-H···O12 2.20 Å | 6.7
5: C4-C5-O6-H22 -72°; N7-C8-S9-C10 84°; C1 on C2 equatorial; O6 on C5 axial; S9 on C8 axial | 16.7

**C[C@H]1CC[C@@H](O)N[C@@H]1S(C)(=O)=O**

1: C4-C5-O6-H22 -62°; N7-C8-S9-C10 -71°; C1 on C2 equatorial; O6 on C5 axial; S9 on C8 equatorial | 0.0
2: C4-C5-O6-H22 63°; N7-C8-S9-C10 161°; C1 on C2 axial; O6 on C5 equatorial; S9 on C8 axial | 4.3
3: C4-C5-O6-H22 175°; N7-C8-S9-C10 64° | 8.3
4: C4-C5-O6-H22 -84°; N7-C8-S9-C10 58°; C1 on C2 axial; O6 on C5 equatorial; S9 on C8 axial | 14.8